# Conformers (calculated, isolated molecules, atoms numbered as in the SMILES, hydrogens last, ±0.004 eV)

## COP(=O)(OC)OCCCCOC(C)=O

| conformer | shape | relative energy (eV) |
| --- | --- | --- |
| 1 | C1-O2-P3-O4 -46°; O2-P3-O5-C6 -172°; O2-P3-O7-C8 89°; P3-O7-C8-C9 168°; O7-C8-C9-C10 -59° | 0.000 |
| 2 | C1-O2-P3-O4 47°; O2-P3-O5-C6 -80°; O2-P3-O7-C8 160°; P3-O7-C8-C9 -166°; O7-C8-C9-C10 59° | 0.050 |
| 3 | C1-O2-P3-O4 177°; O2-P3-O5-C6 -87°; O2-P3-O7-C8 179°; P3-O7-C8-C9 99°; O7-C8-C9-C10 58° | 0.123 |
| 4 | C1-O2-P3-O4 42°; O2-P3-O5-C6 50°; O2-P3-O7-C8 -179°; P3-O7-C8-C9 -86°; O7-C8-C9-C10 -70° | 0.135 |
| 5 | C1-O2-P3-O4 -46°; O2-P3-O5-C6 78°; O2-P3-O7-C8 -158°; P3-O7-C8-C9 -82°; O7-C8-C9-C10 -177° | 0.147 |

## COP(=O)(OC)OCCCCS

| conformer | shape | relative energy (eV) |
| --- | --- | --- |
| 1 | C1-O2-P3-O4 -46°; O2-P3-O5-C6 82°; O2-P3-O7-C8 -170°; P3-O7-C8-C9 114°; O7-C8-C9-C10 -64° | 0.000 |
| 2 | C1-O2-P3-O4 45°; O2-P3-O5-C6 171°; O2-P3-O7-C8 -89°; P3-O7-C8-C9 132°; O7-C8-C9-C10 -62° | 0.057 |
| 3 | C1-O2-P3-O4 -43°; O2-P3-O5-C6 84°; O2-P3-O7-C8 -175°; P3-O7-C8-C9 -165°; O7-C8-C9-C10 55° | 0.072 |
| 4 | C1-O2-P3-O4 -178°; O2-P3-O5-C6 87°; O2-P3-O7-C8 -177°; P3-O7-C8-C9 143°; O7-C8-C9-C10 -78° | 0.082 |
| 5 | C1-O2-P3-O4 -42°; O2-P3-O5-C6 83°; O2-P3-O7-C8 -170°; P3-O7-C8-C9 90°; O7-C8-C9-C10 52° | 0.086 |

## CP(C)(=O)CCCCC1CC1

| conformer | shape | relative energy (eV) |
| --- | --- | --- |
| 1 | C1-P2-C5-C6 166°; P2-C5-C6-C7 54°; C5-C6-C7-C8 57°; C6-C7-C8-C9 -179°; C7-C8-C9-C10 79° | 0.000 |
| 2 | C1-P2-C5-C6 -71°; P2-C5-C6-C7 -177°; C5-C6-C7-C8 179°; C6-C7-C8-C9 179°; C7-C8-C9-C10 153° | 0.020 |
| 3 | C1-P2-C5-C6 -179°; P2-C5-C6-C7 178°; C5-C6-C7-C8 180°; C6-C7-C8-C9 65°; C7-C8-C9-C10 81° | 0.033 |
| 4 | C1-P2-C5-C6 71°; P2-C5-C6-C7 177°; C5-C6-C7-C8 179°; C6-C7-C8-C9 64°; C7-C8-C9-C10 -161° | 0.038 |
| 5 | C1-P2-C5-C6 -178°; P2-C5-C6-C7 173°; C5-C6-C7-C8 65°; C6-C7-C8-C9 175°; C7-C8-C9-C10 154° | 0.039 |